# Geometry and vibrations (calculated, isolated molecules, Å, at the energy minimum)

## CC(C)(C)N(c1ccccc1)S(=O)(=O)c1nc[nH]n1, C12H16N4O2S

35
CC(C)(C)N(c1ccccc1)S(=O)(=O)c1nc[nH]n1
C -0.844 -2.308 -0.946
N 0.077 -0.078 -0.528
C -1.290 -3.805 0.888
O 2.215 -1.243 -0.863
C -1.312 -3.529 -0.474
C -0.928 1.006 -0.806
H 4.212 3.108 1.489
C -2.120 0.796 0.122
H -1.113 3.128 -0.667
H -2.619 -0.154 -0.062
H -0.832 -2.092 -2.005
H -0.755 -3.080 2.837
C -1.388 0.932 -2.260
C -0.337 2.382 -0.504
H -1.860 -0.029 -2.462
H 0.504 2.621 -1.150
H 2.957 1.810 3.331
N 3.548 2.367 1.357
C -0.325 -1.637 1.313
N 2.093 0.774 1.671
N 3.231 1.964 0.110
H -1.814 0.829 1.167
C 2.358 1.006 0.356
H -0.022 2.442 0.538
H -0.547 1.065 -2.935
H -1.683 -4.267 -1.172
H -2.835 1.598 -0.056
C -0.364 -1.360 -0.049
C -0.789 -2.861 1.779
O 1.765 0.844 -2.128
S 1.635 0.053 -0.951
C 2.866 1.655 2.270
H 0.090 -0.898 1.984
H -1.652 -4.756 1.254
H -2.123 1.715 -2.451

Vibrational wavenumbers, cm⁻¹: 37, 42, 50, 66, 76, 81, 150, 175, 189, 246, 270, 282, 292, 298, 307, 319, 324, 347, 359, 396, 418, 422, 428, 492, 497, 558, 573, 584, 624, 636, 680, 700, 711, 753, 774, 827, 856, 872, 933, 939, 948, 957, 969, 983, 991, 996, 1006, 1023, 1040, 1050, 1063, 1086, 1097, 1104, 1169, 1173, 1192, 1198, 1236, 1253, 1267, 1286, 1309, 1312, 1328, 1351, 1402, 1403, 1415, 1422, 1433, 1479, 1482, 1484, 1493, 1499, 1510, 1515, 1531, 1531, 1534, 1634, 1645, 3039, 3041, 3046, 3112, 3115, 3125, 3133, 3144, 3148, 3182, 3191, 3200, 3207, 3211, 3271, 3668
Zero-point energy: 176.2 kcal/mol
Entropy at 298.15 K (vibrations below 60 cm^-1 counted as 60): 561.5 J/(mol K)
Rotational constants (GHz): 0.563, 0.297, 0.260

## C[C@@](CCl)(CCC1CCCC1)n1nccc1Br, C13H20BrClN2

37
C[C@@](CCl)(CCC1CCCC1)n1nccc1Br
C -0.214 -2.227 -0.365
H 0.193 -0.157 -0.807
H 2.491 -1.009 -0.592
C 1.824 2.846 -0.168
C 1.139 -2.447 0.322
H 1.256 -1.892 1.252
H -2.336 1.228 2.879
C 1.478 -2.218 -2.103
C -1.285 1.294 1.011
Br 1.950 1.174 2.187
C -2.559 1.622 0.244
H 2.020 -2.896 -2.761
H -1.006 -2.804 0.120
H -1.465 -0.641 -1.086
C -1.009 -0.219 0.977
H -0.678 -2.439 -2.502
H 0.887 3.907 -1.903
H 1.411 -1.261 -2.620
H 2.873 3.074 -0.173
H -0.586 1.423 3.068
H -2.481 1.331 -0.798
C 1.161 2.053 0.741
H -1.912 -0.724 1.330
C -0.626 -0.755 -0.397
N -0.371 2.772 -0.699
N -0.156 2.026 0.406
C 0.073 -2.750 -1.775
H 0.083 -3.841 -1.756
H -0.221 -0.453 1.692
H -3.376 1.070 0.711
H 3.081 -2.654 -0.658
C 0.812 3.266 -1.041
H 1.242 -3.507 0.564
H -2.778 2.684 0.282
C 2.182 -2.044 -0.736
Cl -1.651 3.464 2.682
C -1.448 1.707 2.475

Vibrational wavenumbers, cm⁻¹: 11, 31, 37, 54, 71, 79, 110, 155, 161, 185, 200, 219, 252, 278, 295, 298, 336, 357, 385, 402, 420, 517, 578, 600, 635, 648, 659, 673, 759, 786, 790, 813, 826, 864, 876, 887, 901, 916, 926, 932, 946, 968, 998, 1012, 1031, 1036, 1061, 1073, 1085, 1096, 1122, 1156, 1174, 1177, 1198, 1224, 1228, 1243, 1249, 1280, 1285, 1299, 1316, 1319, 1324, 1331, 1337, 1353, 1358, 1361, 1388, 1412, 1414, 1425, 1464, 1476, 1490, 1490, 1496, 1499, 1504, 1506, 1512, 1527, 1539, 3028, 3033, 3040, 3041, 3051, 3053, 3057, 3065, 3075, 3086, 3094, 3097, 3099, 3107, 3116, 3146, 3168, 3171, 3254, 3281
Zero-point energy: 198.4 kcal/mol
Entropy at 298.15 K (vibrations below 60 cm^-1 counted as 60): 568.3 J/(mol K)
Rotational constants (GHz): 0.459, 0.250, 0.218

## O=C(O)[C@@H](NC1CCC1)[C@@H]1CO1, C8H13NO3

25
O=C(O)[C@@H](NC1CCC1)[C@@H]1CO1
H 0.610 0.081 -2.308
C 0.259 -1.102 0.728
H 0.187 -1.770 -0.136
O -1.041 -2.698 1.969
H -0.838 -0.931 -2.515
C 2.230 -0.316 2.234
H 1.731 0.631 2.389
H -0.702 1.835 -3.510
H 0.987 0.680 0.133
C -0.840 0.489 -0.730
C -1.162 1.313 -2.676
H 2.927 -0.626 3.001
C -0.470 0.030 -2.164
C -0.808 -1.545 1.732
C -0.987 1.920 -1.266
H -1.814 0.085 -0.448
O -1.414 -0.529 2.353
C 1.604 -1.328 1.389
H -1.778 2.543 -0.857
O 2.681 -0.543 0.886
N 0.079 0.296 0.377
H -2.211 1.134 -2.902
H -0.035 2.447 -1.186
H 1.840 -2.369 1.565
H -1.033 0.274 1.944

Vibrational wavenumbers, cm⁻¹: 47, 60, 86, 91, 114, 159, 172, 239, 324, 361, 386, 454, 504, 583, 649, 674, 724, 778, 794, 825, 849, 870, 888, 912, 934, 937, 957, 993, 1013, 1017, 1076, 1106, 1135, 1163, 1171, 1188, 1196, 1201, 1234, 1255, 1263, 1264, 1276, 1282, 1301, 1314, 1355, 1384, 1431, 1440, 1482, 1491, 1500, 1520, 1534, 1843, 3027, 3050, 3054, 3061, 3080, 3124, 3125, 3126, 3144, 3167, 3224, 3485, 3512
Zero-point energy: 132.9 kcal/mol
Entropy at 298.15 K (vibrations below 60 cm^-1 counted as 60): 450.1 J/(mol K)
Rotational constants (GHz): 1.293, 0.639, 0.514

## O=C(O)[C@@H](NC1CCC1)[C@H]1CO1, C8H13NO3

25
O=C(O)[C@@H](NC1CCC1)[C@H]1CO1
C 1.837 -1.100 -2.281
C -2.331 -0.884 0.721
C -0.548 -0.797 1.919
H 1.714 3.671 -0.222
H -1.264 0.996 0.912
O 1.908 2.729 -0.139
N -0.239 -0.181 -0.537
H -2.234 -2.149 2.597
C -1.042 -0.049 0.663
C 1.914 0.200 -1.627
H -2.210 -1.787 0.124
H 2.851 0.744 -1.648
H 1.105 -1.812 -1.929
H 0.005 -0.240 2.672
O -0.225 2.630 -0.828
H -3.267 -0.394 0.464
H 1.515 0.321 0.452
H 2.717 -1.490 -2.778
O 1.278 0.072 -2.896
H -0.767 0.136 -1.343
C -2.023 -1.156 2.210
H 0.018 -1.679 1.621
H -2.493 -0.416 2.857
C 0.993 0.560 -0.478
C 0.787 2.072 -0.505

Vibrational wavenumbers, cm⁻¹: 42, 60, 70, 80, 104, 162, 180, 217, 298, 351, 382, 450, 485, 563, 591, 642, 665, 734, 785, 793, 806, 820, 898, 915, 922, 935, 965, 982, 992, 1037, 1086, 1110, 1142, 1152, 1166, 1179, 1186, 1203, 1227, 1250, 1256, 1270, 1278, 1281, 1284, 1311, 1342, 1382, 1400, 1435, 1481, 1491, 1499, 1518, 1522, 1822, 2997, 3055, 3059, 3067, 3075, 3118, 3125, 3126, 3140, 3148, 3232, 3512, 3767
Zero-point energy: 132.4 kcal/mol
Entropy at 298.15 K (vibrations below 60 cm^-1 counted as 60): 456.7 J/(mol K)
Rotational constants (GHz): 1.309, 0.633, 0.507

## CC(=O)O[C@@H]1C[C@H]2CCC[C@@H]1C2, C10H16O2

28
CC(=O)O[C@@H]1C[C@H]2CCC[C@@H]1C2
C 0.461 -2.410 -3.334
H -1.760 2.217 0.376
H 1.317 -3.027 -3.071
C -0.752 1.879 0.124
H 0.771 1.234 3.174
H -0.427 2.450 -0.747
H 1.269 0.539 -0.861
C 1.030 -0.638 1.002
H -1.408 0.247 -1.131
H -0.211 -0.977 2.771
H 0.463 -2.195 -4.397
H -1.523 -1.436 0.712
C -1.338 -0.394 0.981
O 0.472 -0.021 -3.052
C 0.189 2.139 1.303
C 0.594 -0.180 -0.402
C -0.144 -0.285 1.932
H -2.256 0.024 1.395
H 1.186 -1.715 0.976
C -0.819 0.390 -0.226
H -0.966 1.403 2.974
H 1.223 2.051 0.960
O 0.568 -1.356 -1.243
H -0.439 -2.963 -3.069
C 0.500 -1.123 -2.565
H 0.075 3.164 1.657
C -0.041 1.152 2.449
H 1.966 -0.172 1.312

Vibrational wavenumbers, cm⁻¹: 46, 66, 80, 96, 208, 248, 266, 309, 317, 410, 424, 444, 501, 558, 611, 650, 723, 752, 808, 837, 872, 875, 896, 905, 914, 969, 972, 998, 1017, 1040, 1061, 1070, 1072, 1086, 1087, 1123, 1137, 1174, 1208, 1238, 1250, 1286, 1297, 1299, 1313, 1330, 1335, 1359, 1371, 1375, 1386, 1396, 1403, 1419, 1481, 1484, 1488, 1490, 1494, 1503, 1516, 1792, 3024, 3029, 3032, 3042, 3059, 3065, 3068, 3077, 3077, 3085, 3093, 3095, 3098, 3114, 3140, 3180
Zero-point energy: 156.4 kcal/mol
Entropy at 298.15 K (vibrations below 60 cm^-1 counted as 60): 434.1 J/(mol K)
Rotational constants (GHz): 2.082, 0.607, 0.549